Effects of one substituent, calculated (isolated molecules, 298.15 K, from a machine-learned potential, ±3 kJ/mol)

Bond dissociation enthalpy

substituent,molecule,product,bond dissociation enthalpy (kJ/mol)
nitro,CC(=O)OCC(=O)c1cccc([N+](=O)[O-])c1,CC(=O)O[CH]C(=O)c1cccc([N+](=O)[O-])c1 + [H],377
cyano,CC(=O)OCC(=O)c1cccc(C#N)c1,CC(=O)O[CH]C(=O)c1cccc(C#N)c1 + [H],377
chloro,CC(=O)OCC(=O)c1cccc(Cl)c1,CC(=O)O[CH]C(=O)c1cccc(Cl)c1 + [H],377
trifluoromethyl,CC(=O)OCC(=O)c1cccc(C(F)(F)F)c1,CC(=O)O[CH]C(=O)c1cccc(C(F)(F)F)c1 + [H],377
bromo,CC(=O)OCC(=O)c1cccc(Br)c1,CC(=O)O[CH]C(=O)c1cccc(Br)c1 + [H],378
carboxy,CC(=O)OCC(=O)c1cccc(C(=O)O)c1,CC(=O)O[CH]C(=O)c1cccc(C(=O)O)c1 + [H],378
mercapto,CC(=O)OCC(=O)c1cccc(S)c1,CC(=O)O[CH]C(=O)c1cccc(S)c1 + [H],378
formyl,CC(=O)OCC(=O)c1cccc(C=O)c1,CC(=O)O[CH]C(=O)c1cccc(C=O)c1 + [H],378
acetamido,CC(=O)Nc1cccc(C(=O)COC(C)=O)c1,CC(=O)Nc1cccc(C(=O)[CH]OC(C)=O)c1 + [H],378
methylsulfonyl,CC(=O)OCC(=O)c1cccc(S(C)(=O)=O)c1,CC(=O)O[CH]C(=O)c1cccc(S(C)(=O)=O)c1 + [H],378
ethynyl,C#Cc1cccc(C(=O)COC(C)=O)c1,C#Cc1cccc(C(=O)[CH]OC(C)=O)c1 + [H],378
hydroxy,CC(=O)OCC(=O)c1cccc(O)c1,CC(=O)O[CH]C(=O)c1cccc(O)c1 + [H],378
vinyl,C=Cc1cccc(C(=O)COC(C)=O)c1,C=Cc1cccc(C(=O)[CH]OC(C)=O)c1 + [H],378
fluoro,CC(=O)OCC(=O)c1cccc(F)c1,CC(=O)O[CH]C(=O)c1cccc(F)c1 + [H],378
methoxycarbonyl,COC(=O)c1cccc(C(=O)COC(C)=O)c1,COC(=O)c1cccc(C(=O)[CH]OC(C)=O)c1 + [H],378
isopropyl,CC(=O)OCC(=O)c1cccc(C(C)C)c1,CC(=O)O[CH]C(=O)c1cccc(C(C)C)c1 + [H],378
H,CC(=O)OCC(=O)c1ccccc1,CC(=O)O[CH]C(=O)c1ccccc1 + [H],379
methoxy,COc1cccc(C(=O)COC(C)=O)c1,COc1cccc(C(=O)[CH]OC(C)=O)c1 + [H],379
methyl,CC(=O)OCC(=O)c1cccc(C)c1,CC(=O)O[CH]C(=O)c1cccc(C)c1 + [H],379
ethyl,CCc1cccc(C(=O)COC(C)=O)c1,CCc1cccc(C(=O)[CH]OC(C)=O)c1 + [H],379
amino,CC(=O)OCC(=O)c1cccc(N)c1,CC(=O)O[CH]C(=O)c1cccc(N)c1 + [H],379
tert-butyl,CC(=O)OCC(=O)c1cccc(C(C)(C)C)c1,CC(=O)O[CH]C(=O)c1cccc(C(C)(C)C)c1 + [H],379
carbamoyl,CC(=O)OCC(=O)c1cccc(C(N)=O)c1,CC(=O)O[CH]C(=O)c1cccc(C(N)=O)c1 + [H],379
dimethylamino,CC(=O)OCC(=O)c1cccc(N(C)C)c1,CC(=O)O[CH]C(=O)c1cccc(N(C)C)c1 + [H],379
acetyl,CC(=O)OCC(=O)c1cccc(C(C)=O)c1,CC(=O)O[CH]C(=O)c1cccc(C(C)=O)c1 + [H],379
aminomethyl,CC(=O)OCC(=O)c1cccc(CN)c1,CC(=O)O[CH]C(=O)c1cccc(CN)c1 + [H],380
hydroxymethyl,CC(=O)OCC(=O)c1cccc(CO)c1,CC(=O)O[CH]C(=O)c1cccc(CO)c1 + [H],381
methylthio,CSc1cccc(C(=O)COC(C)=O)c1,CSc1cccc(C(=O)[CH]OC(C)=O)c1 + [H],381
acetoxy,CC(=O)OCC(=O)c1cccc(OC(C)=O)c1,CC(=O)O[CH]C(=O)c1cccc(OC(C)=O)c1 + [H],381
cyclopropyl,CC(=O)OCC(=O)c1cccc(C2CC2)c1,CC(=O)O[CH]C(=O)c1cccc(C2CC2)c1 + [H],383

Deprotonation enthalpy

substituent,molecule,product,deprotonation enthalpy (kJ/mol)
carboxy,O=C(O)CNC(=O)NCF,O=C(O)CNC(=O)[N-]CF,1402
methylsulfonyl,CS(=O)(=O)CNC(=O)NCF,CS(=O)(=O)CNC(=O)[N-]CF,1416
bromo,O=C(NCF)NCBr,O=C([N-]CF)NCBr,1427
nitro,O=C(NCF)NC[N+](=O)[O-],O=C([N-]CF)NC[N+](=O)[O-],1428
carbamoyl,NC(=O)CNC(=O)NCF,NC(=O)CNC(=O)[N-]CF,1434
chloro,O=C(NCF)NCCl,O=C([N-]CF)NCCl,1436
cyano,N#CCNC(=O)NCF,N#CCNC(=O)[N-]CF,1437
trifluoromethyl,O=C(NCF)NCC(F)(F)F,O=C([N-]CF)NCC(F)(F)F,1447
fluoro,O=C(NCF)NCF,O=C([N-]CF)NCF,1448
mercapto,O=C(NCF)NCS,O=C([N-]CF)NCS,1452
hydroxymethyl,O=C(NCF)NCCO,O=C([N-]CF)NCCO,1452
methylthio,CSCNC(=O)NCF,CSCNC(=O)[N-]CF,1454
hydroxy,O=C(NCO)NCF,O=C([N-]CF)NCO,1454
acetamido,CC(=O)NCNC(=O)NCF,CC(=O)NCNC(=O)[N-]CF,1455
acetoxy,CC(=O)OCNC(=O)NCF,CC(=O)OCNC(=O)[N-]CF,1456
formyl,O=CCNC(=O)NCF,O=CCNC(=O)[N-]CF,1457
methoxy,COCNC(=O)NCF,COCNC(=O)[N-]CF,1460
acetyl,CC(=O)CNC(=O)NCF,CC(=O)CNC(=O)[N-]CF,1461
ethynyl,C#CCNC(=O)NCF,C#CCNC(=O)[N-]CF,1468
amino,NCNC(=O)NCF,NCNC(=O)[N-]CF,1468
phenyl,O=C(NCF)NCc1ccccc1,O=C([N-]CF)NCc1ccccc1,1468
benzyl,O=C(NCF)NCCc1ccccc1,O=C([N-]CF)NCCc1ccccc1,1470
tert-butyl,CC(C)(C)CNC(=O)NCF,CC(C)(C)CNC(=O)[N-]CF,1473
methoxycarbonyl,COC(=O)CNC(=O)NCF,COC(=O)CNC(=O)[N-]CF,1474
vinyl,C=CCNC(=O)NCF,C=CCNC(=O)[N-]CF,1476
aminomethyl,NCCNC(=O)NCF,NCCNC(=O)[N-]CF,1477
cyclopropyl,O=C(NCF)NCC1CC1,O=C([N-]CF)NCC1CC1,1477
dimethylamino,CN(C)CNC(=O)NCF,CN(C)CNC(=O)[N-]CF,1479
methyl,CCNC(=O)NCF,CCNC(=O)[N-]CF,1480
isopropyl,CC(C)CNC(=O)NCF,CC(C)CNC(=O)[N-]CF,1481
H,CNC(=O)NCF,CNC(=O)[N-]CF,1482
ethyl,CCCNC(=O)NCF,CCCNC(=O)[N-]CF,1485

Hydrogenation of the C=O bond with [H][H]

substituent,molecule,product,reaction enthalpy (kJ/mol)
cyanomethyl,N#CCC(C=O)CB(O)O,N#CCC(CO)CB(O)O,-76
carboxy,O=CC(CB(O)O)C(=O)O,O=C(O)C(CO)CB(O)O,-75
methylsulfonyl,CS(=O)(=O)C(C=O)CB(O)O,CS(=O)(=O)C(CO)CB(O)O,-71
4-methylphenyl,Cc1ccc(C(C=O)CB(O)O)cc1,Cc1ccc(C(CO)CB(O)O)cc1,-69
H,O=CCCB(O)O,OCCCB(O)O,-69
isopropyl,CC(C)C(C=O)CB(O)O,CC(C)C(CO)CB(O)O,-55